# Proton affinities (computed, isolated molecules, 298.15 K, ±0.6 kcal/mol)

## NCc1cccc(Cc2ccccc2)c1Cl

ion formed	atom	proton affinity (kcal/mol)
[NH3+]Cc1cccc(Cc2ccccc2)c1Cl	N	224.5

## Fc1coc(Cc2ccccc2)n1

ion formed	atom	proton affinity (kcal/mol)
Fc1coc(Cc2ccccc2)[nH+]1	N	212.4

## NC(=O)c1cc2ccc(N)cc2o1

ion formed	atom	proton affinity (kcal/mol)
NC(=[OH+])c1cc2ccc(N)cc2o1	O	219.6
NC(=O)c1cc2ccc([NH3+])cc2o1	N	208.0

## CC(C)(C)N1CCN(C(N)=O)CC1

ion formed	atom	proton affinity (kcal/mol)
CC(C)(C)[NH+]1CCN(C(N)=O)CC1	N	234.6
CC(C)(C)N1CCN(C(N)=[OH+])CC1	O	221.4